Computed electron affinities of radicals (isolated molecules, 298.15 K, machine-learned potential, ±1.9 kJ/mol)

radical,anion,electron affinity (kJ/mol)
C=CC([O])C(O)CN,C=CC([O-])C(O)CN,262.2
C=CC(O)C([O])CN,C=CC(O)C([O-])CN,269.3
[S]C1CCCCO1,[S-]C1CCCCO1,218.7
[NH]CN,[NH-]CN,90.0